A distorted molecule, calculated positions (Å) and forces (eV/Å, ±0.009). Atoms in the order of the SMILES, hydrogens last

**COC(COC(F)(F)F)(OC)Oc1ccccc1**

Energy above the relaxed shape: 0.630 eV

atom,x (Å),y (Å),z (Å),Fx (eV/Å),Fy (eV/Å),Fz (eV/Å)
C1,-2.447,1.157,1.595,1.309,3.264,-0.326
O2,-2.105,1.459,0.186,-1.263,-0.092,1.753
C3,-1.038,0.802,-0.360,-0.198,1.461,-1.490
C4,0.220,1.613,-0.220,2.115,-0.156,0.125
O5,0.610,1.631,1.191,-1.607,-0.399,-0.729
C6,1.757,2.176,1.462,1.862,0.626,0.405
F7,1.960,2.131,2.785,-0.372,0.447,-0.493
F8,2.802,1.516,0.925,-0.215,0.218,-0.257
F9,1.865,3.469,1.027,-0.134,-0.957,0.504
O10,-1.232,0.824,-1.759,-0.526,-0.453,0.283
C11,-2.492,0.227,-2.168,0.934,-0.394,0.908
O12,-0.981,-0.441,0.162,0.057,-1.612,0.847
C13,0.139,-1.235,-0.042,0.468,0.399,-0.083
C14,0.574,-1.539,-1.328,3.055,-2.538,3.882
C15,1.727,-2.392,-1.448,-1.428,1.104,-1.323
C16,2.379,-2.849,-0.343,0.328,-0.539,0.802
C17,1.894,-2.537,0.940,0.595,0.367,-0.002
C18,0.826,-1.676,1.107,-0.541,-0.266,-0.795
H19,-3.207,1.934,1.878,0.638,-0.925,-0.466
H20,-1.547,1.343,2.233,-0.779,-0.344,-0.522
H21,-2.802,0.189,1.713,-0.651,-1.648,0.061
H22,1.053,1.146,-0.789,-0.590,0.213,0.344
H23,0.099,2.630,-0.576,-0.351,-0.030,0.083
H24,-2.553,-0.819,-1.804,-0.055,0.624,-0.118
H25,-2.435,0.225,-3.229,-0.124,0.016,-0.803
H26,-3.328,0.816,-1.814,-0.080,0.010,0.048
H27,0.075,-1.241,-2.125,-2.082,1.394,-3.396
H28,2.056,-2.669,-2.462,-0.107,0.202,0.654
H29,3.260,-3.474,-0.464,-0.217,0.091,0.147
H30,2.431,-2.873,1.816,-0.027,-0.116,-0.043
H31,0.472,-1.384,2.084,-0.012,0.032,0.000

Bond to hydrogen, length, relaxed length, force on H away from its neighbour:
C1–H19 1.123 1.086 -1.189
C1–H20 1.119 1.086 -0.982
C1–H21 1.038 1.086 1.767
C4–H22 1.112 1.087 -0.708
C4–H23 1.084 1.086 -0.016
C11–H24 1.109 1.089 -0.624
C11–H25 1.063 1.085 0.795
C11–H26 1.082 1.087 0.083
C14–H27 0.986 1.078 4.218
C15–H28 1.101 1.081 -0.685
C16–H29 1.087 1.080 -0.245
C17–H30 1.081 1.080 -0.012
C18–H31 1.079 1.081 0.013